Calculated bonds broken and formed (gas phase, 298.15 K, bond dissociation enthalpies in kJ/mol, ±2 kJ/mol)

NC(=O)CCCCC(N)=O + F (hydrogen fluoride) → NC(=O)CF + CCCC(N)=O; broken C-C in NC(=O)CCCCC(N)=O 374.1, F-H in F (hydrogen fluoride) 570.3; formed C-F in NC(=O)CF 455.2, C-H in CCCC(N)=O 425.3; ΔH 944.4 - 880.5 = 63.9 kJ/mol

NC(=O)CCCCC=O + CCl (chloromethane) → C (methane) + NC(=O)CCCC(Cl)C=O; broken H-C in NC(=O)CCCCC=O 373.6, C-Cl in CCl (chloromethane) 349.7; formed H-C in C (methane) 438.0, C-Cl in NC(=O)CCCC(Cl)C=O 298.5; ΔH 723.3 - 736.5 = -13.2 kJ/mol

NC(=O)CCCCCc1ccccc1 + ClCl (chlorine) → Cl (hydrogen chloride) + NC(=O)CCCCC(Cl)c1ccccc1; broken H-C in NC(=O)CCCCCc1ccccc1 375.1, Cl-Cl in ClCl (chlorine) 242.0; formed H-Cl in Cl (hydrogen chloride) 431.1, C-Cl in NC(=O)CCCCC(Cl)c1ccccc1 305.7; ΔH 617.1 - 736.8 = -119.7 kJ/mol

NC(=O)CCCCOS(=O)(=O)O + BrBr (bromine) → NC(=O)CCBr + O=S(=O)(O)OCCBr; broken C-C in NC(=O)CCCCOS(=O)(=O)O 410.7, Br-Br in BrBr (bromine) 192.5; formed C-Br in NC(=O)CCBr 296.8, C-Br in O=S(=O)(O)OCCBr 294.6; ΔH 603.2 - 591.4 = 11.8 kJ/mol